# Calculated enthalpies of isomers of C7H11NO (gas phase, 298.15 K, machine-learned potential, ±0.018 eV)

isomer: ΔH relative to the lowest isomer listed (eV)
- C=C[C@@H](N=C=O)C(C)C: 0.000
- CC(C)[C@@H]1O[C@H]1CC#N: 0.722
- CC(C)(C)[C@@H]1O[C@H]1C#N: 0.843
- C=CC/C(=N\O)C(=C)C: 2.057
- C=C(C)[C@@H]1N[C@H]1[C@H]1CO1: 2.303
- C=CC/C(=N\O)C1CC1: 2.523
- CC#C[C@@H]1O[C@H]1N(C)C: 2.788
- C#CC[C@@H]1O[C@H]1N(C)C: 2.838